**Bond dissociation enthalpies of CC(=O)OC1CCCC(C(C)=O)O1 (computed, gas phase, 298.15 K, some bonds left out, from a machine-learned potential, ±0.6 kcal/mol)**

bond	radicals formed	bond dissociation enthalpy (kcal/mol)
C-C	CC(=O)OC1CCC[CH]O1 + acetyl radical, C[C]=O	81.2
C-C	CC(=O)OC1CCCC([C]=O)O1 + methyl radical, [CH3]	86.0
C-O	CC([O])=O + CC(=O)C1CCC[CH]O1	90.9
C-C	methyl radical, [CH3] + CC(=O)C1CCCC(O[C]=O)O1	92.9
C-H	[CH2]C(=O)C1CCCC(OC(C)=O)O1 + hydrogen atom, [H]	95.5
C-O	acetyl radical, C[C]=O + CC(=O)C1CCCC([O])O1	97.1
C-H	CC(=O)O[C]1CCCC(C(C)=O)O1 + hydrogen atom, [H]	97.4
C-H	CC(=O)OC1C[CH]CC(C(C)=O)O1 + hydrogen atom, [H]	99.1
C-H	CC(=O)OC1CC[CH]C(C(C)=O)O1 + hydrogen atom, [H]	99.8
C-H	CC(=O)OC1[CH]CCC(C(C)=O)O1 + hydrogen atom, [H]	100.2
C-H	[CH2]C(=O)OC1CCCC(C(C)=O)O1 + hydrogen atom, [H]	101.4